**Deprotonation enthalpies (calculated, isolated molecules, 298.15 K, machine-learned potential, ±1.9 kJ/mol)**

COC(C)O

ion formed: atom | deprotonation enthalpy (kJ/mol)
COC(C)[O-]: O | 1534

NCc1ccc(N)o1

[NH-]c1ccc(CN)o1: N | 1511
[NH-]Cc1ccc(N)o1: N | 1650

Cc1nc(N)co1

Cc1nc([NH-])co1: N | 1557

COC(=O)CC(=O)Nc1cccc(OC)c1

COC(=O)[CH-]C(=O)Nc1cccc(OC)c1: C | 1407
COC(=O)CC(=O)[N-]c1cccc(OC)c1: N | 1440

CCC1CCC(N)C(S(C)(=O)=O)C1

[CH2-]S(=O)(=O)C1CC(CC)CCC1N: C | 1522
CCC1CCC(N)[C-](S(C)(=O)=O)C1: C | 1540
CCC1CCC([NH-])C(S(C)(=O)=O)C1: N | 1576